## Binding of pairs of molecules (calculated, gas phase, best geometry found, against the relaxed molecules far apart, machine-learned potential, ±0.4 kJ/mol)

| pair | energy gained on contact (kJ/mol) |
| --- | --- |
| CNC(C)=O (N-methylacetamide) with ClCl (chlorine) | 19 |
| C#CN(C)C with CC (ethane) | 9 |
| C[NH3+] (methylammonium) with CF (fluoromethane) | 61 |
| C=CBCC#N with c1ccsc1 (thiophene) | 26 |
| C[N+](C)(C)C (tetramethylammonium) with CC(C)C (isobutane) | 17 |
| C=C(C)CO with N (ammonia) | 32 |

14
CNC(C)=O and ClCl, energy gained on contact 19 kJ/mol
C -1.039 1.393 0.610
N -0.482 0.089 0.911
C 0.645 -0.347 0.308
C 1.126 -1.719 0.701
O 1.242 0.336 -0.514
H -1.393 1.440 -0.418
H -1.867 1.582 1.285
H -0.280 2.161 0.743
H -0.953 -0.515 1.557
H 2.165 -1.643 1.014
H 1.089 -2.361 -0.176
H 0.539 -2.168 1.500
Cl -0.852 0.990 -4.643
Cl 0.061 0.763 -2.877

20
C#CN(C)C and CC, energy gained on contact 9 kJ/mol
C -0.950 -0.851 -2.196
C -0.870 -0.030 -1.313
N -0.745 0.869 -0.316
C -0.473 2.230 -0.759
C -1.773 0.782 0.713
H -1.003 -1.580 -2.963
H 0.345 2.217 -1.473
H -1.349 2.690 -1.229
H -0.181 2.826 0.103
H -2.742 1.145 0.354
H -1.876 -0.252 1.029
H -1.463 1.383 1.566
C 2.192 -1.253 0.323
C 1.081 -1.606 1.301
H 3.023 -0.764 0.829
H 2.580 -2.144 -0.168
H 1.824 -0.582 -0.451
H 0.247 -2.080 0.784
H 0.699 -0.712 1.794
H 1.432 -2.290 2.073

13
C[NH3+] and CF, energy gained on contact 61 kJ/mol
C 1.233 -1.621 0.043
N 0.739 -0.754 -1.073
H 0.373 -2.075 0.522
H 1.765 -0.993 0.747
H 1.889 -2.380 -0.367
H 0.221 -1.297 -1.761
H 1.510 -0.300 -1.557
H 0.116 -0.025 -0.701
C -1.621 1.959 0.854
F -0.801 0.874 0.449
H -0.966 2.787 1.095
H -2.280 2.198 0.028
H -2.178 1.628 1.722